Reaction energies, computed (isolated molecules, 298.15 K, machine-learned potential, ±3 kJ/mol)

reaction                                                             type                                                 heat of reaction (kJ/mol)
C1CSC2SCOC2C1 + OO ⇌ O=S1CCCC2OCSC21 + O                             oxidation of the sulfur atom with hydrogen peroxide  -217
C1CSC2SCOC2C1 + OO ⇌ O=S1COC2CCCSC21 + O                             oxidation of the sulfur atom with hydrogen peroxide  -213
Cc1ccc(CC(=C=O)N(C)C)cc1 + C ⇌ CC(=C=O)N(C)C + Cc1ccc(C)cc1          exchange of groups with methane                      15
Cc1ccc(CC(=C=O)N(C)C)cc1 + ClCl ⇌ Cc1ccc(CC(=C=O)N(C)C)c(Cl)c1 + Cl  chlorination of the aromatic ring                    -126
Nc1ccc(C2C=CCC=C2)cc1 + O ⇌ Nc1ccc(C2C=CCC(O)C2)cc1                  addition of water to the C=C bond                    -38
Nc1ccc(C2C=CCC=C2)cc1 + O ⇌ Nc1ccc(C2C=CCCC2O)cc1                    addition of water to the C=C bond                    -45
CC#CCOC(=O)OCC#N + ClCl ⇌ CC#CC(Cl)OC(=O)OCC#N + Cl                  chlorination of a saturated carbon                   -111
CC#CCOC(=O)OCC#N + ClCl ⇌ N#CCOC(=O)OCC#CCCl + Cl                    chlorination of a saturated carbon                   -98
CC(C)CC(N)(O)C(=O)O + CO ⇌ COC(=O)C(N)(O)CC(C)C + O                  esterification with methanol                         -14
CC(C)CC(N)(O)C(=O)O ⇌ CC(C)CC(N)O + O=C=O                            loss of carbon dioxide                               -22